## Conformers (calculated, isolated molecules, atoms numbered as in the SMILES, hydrogens last, from a machine-learned potential, ±0.4 kJ/mol)

### OB(O)c1ccccc1CCCc1nncc2ncccc12

| conformer | shape | energy above the lowest (kJ/mol) |
| --- | --- | --- |
| 1 | H23-O1-B2-O3 -175°; O1-B2-O3-H24 2°; O1-B2-C4-C5 32°; C8-C9-C10-C11 87°; C9-C10-C11-C12 177° | 0.00 |
| 2 | H23-O1-B2-O3 7°; O1-B2-O3-H24 -177°; O1-B2-C4-C5 -136°; C8-C9-C10-C11 -68°; C9-C10-C11-C12 -47° | 2.38 |
| 3 | H23-O1-B2-O3 -178°; O1-B2-O3-H24 -176°; O1-B2-C4-C5 -92°; C8-C9-C10-C11 -40°; C9-C10-C11-C12 -56°; hydrogen bond O3-H···N15 2.14 Å | 6.92 |
| 4 | H23-O1-B2-O3 -8°; O1-B2-O3-H24 6°; O1-B2-C4-C5 7°; C8-C9-C10-C11 -63°; C9-C10-C11-C12 -75° | 9.22 |
| 5 | H23-O1-B2-O3 -178°; O1-B2-O3-H24 -174°; O1-B2-C4-C5 51°; C8-C9-C10-C11 -105°; C9-C10-C11-C12 67° | 12.74 |

### CC(=O)C[C@H](OC(C)=O)P(C)C

| conformer | shape | energy above the lowest (kJ/mol) |
| --- | --- | --- |
| 1 | C1-C2-C4-C5 -84°; C2-C4-C5-O6 -60°; C4-C5-O6-C7 95°; C5-O6-C7-C8 -173°; C4-C5-P10-C11 73° | 0.00 |
| 2 | C1-C2-C4-C5 -84°; C2-C4-C5-O6 -60°; C4-C5-O6-C7 94°; C5-O6-C7-C8 -173°; C4-C5-P10-C11 -173° | 5.21 |
| 3 | C1-C2-C4-C5 50°; C2-C4-C5-O6 -178°; C4-C5-O6-C7 84°; C5-O6-C7-C8 -180°; C4-C5-P10-C11 172° | 5.49 |
| 4 | C1-C2-C4-C5 168°; C2-C4-C5-O6 -64°; C4-C5-O6-C7 133°; C5-O6-C7-C8 -171°; C4-C5-P10-C11 -175° | 6.37 |
| 5 | C1-C2-C4-C5 140°; C2-C4-C5-O6 -114°; C4-C5-O6-C7 67°; C5-O6-C7-C8 178°; C4-C5-P10-C11 -172° | 7.94 |